**Geometry of C=C(C)C[C@@H](Br)OC, C6H11BrO (calculated, isolated molecules, Å, at the energy minimum)**

19
C=C(C)C[C@@H](Br)OC
H -0.59 -1.01 -1.64
O -0.98 1.08 -0.34
H -2.17 2.62 0.36
H 1.54 0.80 -0.93
C 0.05 1.12 0.55
H 0.93 -3.01 0.77
H 1.03 -1.32 -2.26
C 1.17 -1.96 0.86
H 0.14 -2.62 -1.45
Br 0.62 3.02 0.89
C -2.22 1.55 0.17
C 1.24 0.36 0.02
H 1.61 -1.63 1.79
C 0.93 -1.11 -0.14
H -2.97 1.34 -0.58
H -2.47 1.03 1.10
H -0.25 0.79 1.54
C 0.34 -1.55 -1.44
H 2.06 0.50 0.72

Rotational constants (GHz): 2.231, 0.738, 0.617